Conformers (computed, gas phase, atoms numbered as in the SMILES, hydrogens last, ±0.4 kJ/mol)

C#C[C@@H]1CC[C@H](NS(=O)(=O)c2nnno2)[C@H]1C=C

| conformer | shape | relative energy (kJ/mol) |
| --- | --- | --- |
| 1 | C5-C6-N7-S8 75°; C6-N7-S8-O9 -179°; N7-S8-C11-N12 6°; C6-C16-C17-C18 -120° | 0.0 |
| 2 | C5-C6-N7-S8 63°; C6-N7-S8-O9 180°; N7-S8-C11-N12 6°; C6-C16-C17-C18 9° | 1.9 |
| 3 | C5-C6-N7-S8 110°; C6-N7-S8-O9 29°; N7-S8-C11-N12 -7°; C6-C16-C17-C18 -124° | 5.7 |
| 4 | C5-C6-N7-S8 100°; C6-N7-S8-O9 32°; N7-S8-C11-N12 -13°; C6-C16-C17-C18 4° | 6.1 |
| 5 | C5-C6-N7-S8 135°; C6-N7-S8-O9 -177°; N7-S8-C11-N12 -61°; C6-C16-C17-C18 123° | 7.5 |

N#C[C@@H]1CO[C@@H](C(N)=O)C1

| conformer | shape | relative energy (kJ/mol) |
| --- | --- | --- |
| 1 | O5-C6-C7-N8 -6°; C6-C7-N8-H15 -173° | 0.0 |
| 2 | O5-C6-C7-N8 -12°; C6-C7-N8-H15 -175° | 2.7 |
| 3 | O5-C6-C7-N8 -3°; C6-C7-N8-H15 -7° | 2.7 |

N#C[C@@H]1CO[C@H](C(N)=O)C1

| conformer | shape | relative energy (kJ/mol) |
| --- | --- | --- |
| 1 | O5-C6-C7-N8 3°; C6-C7-N8-H15 -9° | 0.0 |
| 2 | O5-C6-C7-N8 0°; C6-C7-N8-H15 8° | 0.6 |
| 3 | O5-C6-C7-N8 11°; C6-C7-N8-H15 176° | 0.8 |

CC(C)(C)[C@@H]1CC[C@H](c2cccs2)C1=O

| conformer | shape | relative energy (kJ/mol) |
| --- | --- | --- |
| 1 | C1-C2-C5-C6 72°; C7-C8-C9-C10 -155° | 0.0 |
| 2 | C1-C2-C5-C6 -49°; C7-C8-C9-C10 4° | 0.7 |
| 3 | C1-C2-C5-C6 -48°; C7-C8-C9-C10 161° | 2.9 |
| 4 | C1-C2-C5-C6 72°; C7-C8-C9-C10 145° | 3.5 |

CC(C)(C)[C@@H]1CCC(=O)[C@@H](C(C)(C)C)C1

| conformer | shape | relative energy (kJ/mol) |
| --- | --- | --- |
| 1 | C1-C2-C5-C6 174°; C8-C10-C11-C12 -59° | 0.0 |
| 2 | C1-C2-C5-C6 -179°; C8-C10-C11-C12 -158° | 2.1 |
| 3 | C1-C2-C5-C6 -48°; C8-C10-C11-C12 -178° | 2.7 |
| 4 | C1-C2-C5-C6 167°; C8-C10-C11-C12 -56° | 8.4 |

CC(C)(C)[C@@H]1CCC(=O)[C@H](C(C)(C)C)C1

| conformer | shape | relative energy (kJ/mol) |
| --- | --- | --- |
| 1 | C1-C2-C5-C6 64°; C8-C10-C11-C12 57° | 0.0 |
| 2 | C1-C2-C5-C6 -47°; C8-C10-C11-C12 69° | 7.1 |
| 3 | C1-C2-C5-C6 58°; C8-C10-C11-C12 -178° | 16.4 |